Electron affinities of radicals (calculated, gas phase, 298.15 K, ±0.5 kcal/mol):

radical	anion	electron affinity (kcal/mol)
CC([O])C(O)C(C)(C)C	CC([O-])C(O)C(C)(C)C	60.7
CC(O)C([O])C(C)(C)C	CC(O)C([O-])C(C)(C)C	62.4